Electron affinities of radicals (computed, gas phase, 298.15 K, ±0.02 eV)

radical,anion,electron affinity (eV)
[NH]C(=O)c1ncccc1CN,[NH-]C(=O)c1ncccc1CN,3.173